Proton affinities, calculated (isolated molecules, 298.15 K, from a machine-learned potential, ±0.6 kcal/mol)

C#Cc1cccc(NCC(C)=O)c1

{"ion_formed": "C#Cc1cccc([NH2+]CC(C)=O)c1", "atom": "N", "proton_affinity_kcal_per_mol": 218.1}

CC(C)c1cnccc1S(C)(=O)=O

{"ion_formed": "CC(C)c1c[nH+]ccc1S(C)(=O)=O", "atom": "N", "proton_affinity_kcal_per_mol": 219.3}
{"ion_formed": "CC(C)c1cnccc1S(C)(=O)=[OH+]", "atom": "O", "proton_affinity_kcal_per_mol": 193.0}